## Bond strengths of N#Cc1nccc(N)n1 (calculated, gas phase, 298.15 K, ±0.5 kcal/mol)

bond: radicals formed, bond dissociation enthalpy (kcal/mol)
C-C: [C]#N + Nc1ccn[c]n1, 125.4
C-N: N#Cc1n[c]ccn1 + amino radical ([NH2]), 109.8
C-H: N#Cc1n[c]cc(N)n1 + hydrogen atom ([H]), 108.6
C-H: N#Cc1nc[c]c(N)n1 + hydrogen atom ([H]), 114.7
N-H: N#Cc1nccc([NH])n1 + hydrogen atom ([H]), 102.5